## Calculated tautomers (isolated molecules, 298.15 K, machine-learned potential, ±0.5 kcal/mol)

tautomer A                  tautomer B                  ΔH (A to B) (kcal/mol)  ΔG (A to B) (kcal/mol)
COC(=N)C(O)OC               COC(=O)C(N)OC               -11.0                   -11.1
COC(N)=C(O)OC               COC(=O)C(N)OC               -26.4                   -25.8
COC(O)C(=N)OC(C)=O          COC(=O)C(N)OC(C)=O          -18.7                   -18.8
C=C(O)OC(N)=C(O)OC          COC(=O)C(N)OC(C)=O          -52.9                   -53.4
C=C(O)OC(N)C(=O)OC          COC(=O)C(N)OC(C)=O          -28.4                   -29.0
C=C(O)OC(=N)C(O)OC          COC(=O)C(N)OC(C)=O          -41.1                   -41.8
COC(O)=C(N)S                COC(=O)C(N)S                -22.6                   -22.5
COC(O)C(N)=S                COC(=O)C(N)S                -7.7                    -8.5
COC(O)C(=N)S                COC(=O)C(N)S                -16.7                   -17.0
COC(O)C(=N)[N+](=O)[O-]     COC(=O)C(N)[N+](=O)[O-]     -23.4                   -23.4
COC(=O)C(N)=[N+]([O-])O     COC(=O)C(N)[N+](=O)[O-]     -5.6                    -6.6
COC(O)=COC(=O)C(N)C#N       COC(=O)COC(=O)C(N)C#N       -27.9                   -27.8
COC(=O)COC(O)C(=N)C#N       COC(=O)COC(=O)C(N)C#N       -18.6                   -19.2
COC(=O)COC(O)=C(N)C#N       COC(=O)COC(=O)C(N)C#N       -15.8                   -16.2
COC(O)=COC(O)C(=N)C#N       COC(=O)COC(=O)C(N)C#N       -45.5                   -46.2
COC(O)=COC(O)=C(N)C(=O)O    COC(=O)COC(=O)C(N)C(=O)O    -35.0                   -35.6
COC(O)=COC(=O)C(=N)C(O)O    COC(=O)COC(=O)C(N)C(=O)O    -47.5                   -46.9
COC(=O)COC(=O)C(=N)C(O)O    COC(=O)COC(=O)C(N)C(=O)O    -20.6                   -20.2
COC(=O)COC(O)=C(N)C(=O)O    COC(=O)COC(=O)C(N)C(=O)O    -7.4                    -8.3
COC(O)=COC(O)=C(N)C(C)(C)C  COC(=O)COC(=O)C(N)C(C)(C)C  -55.4                   -55.3
COC(=O)COC(O)C(=N)C(C)(C)C  COC(=O)COC(=O)C(N)C(C)(C)C  -18.4                   -18.6
COC(=O)COC(O)=C(N)C(C)(C)C  COC(=O)COC(=O)C(N)C(C)(C)C  -27.9                   -27.4
COC(O)=COC(O)C(=N)C(C)(C)C  COC(=O)COC(=O)C(N)C(C)(C)C  -43.3                   -43.7
COC(O)=COC(O)C(N)=C(C)C     COC(=O)COC(=O)C(N)C(C)C     -49.8                   -49.2
COC(O)=COC(O)C(=N)C(C)C     COC(=O)COC(=O)C(N)C(C)C     -44.4                   -45.7
COC(O)=COC(=O)C(N)C(C)C     COC(=O)COC(=O)C(N)C(C)C     -29.0                   -28.8
COC(O)=COC(O)=C(N)C(C)C     COC(=O)COC(=O)C(N)C(C)C     -51.6                   -51.6